Reaction enthalpies from bond strengths (calculated, isolated molecules, 298.15 K, bond dissociation enthalpies in kcal/mol, ±0.5 kcal/mol):

Sc1nc2ccc(Cl)cc2[nH]1 + chloromethane, CCl → methanethiol, CS + Clc1ccc2nc(Cl)[nH]c2c1
Broken: S-C in Sc1nc2ccc(Cl)cc2[nH]1 92.0, C-Cl in chloromethane, CCl 83.6
Formed: S-C in methanethiol, CS 74.4, C-Cl in Clc1ccc2nc(Cl)[nH]c2c1 98.7
ΔH = 175.6 - 173.1 = 2.5 kcal/mol

CCOC(=O)NCC=O + ammonia, N → ethylamine, CCN + O=CCNC(=O)O
Broken: C-O in CCOC(=O)NCC=O 90.1, N-H in ammonia, N 107.2
Formed: C-N in ethylamine, CCN 85.1, O-H in O=CCNC(=O)O 110.7
ΔH = 197.3 - 195.8 = 1.5 kcal/mol